**Computed electron affinities of radicals (isolated molecules, 298.15 K, ±0.02 eV)**

{"radical": "CC(=O)Oc1cc(C[NH])on1", "anion": "CC(=O)Oc1cc(C[NH-])on1", "electron_affinity_ev": 1.459}
{"radical": "CC(=O)Oc1cc([NH])no1", "anion": "CC(=O)Oc1cc([NH-])no1", "electron_affinity_ev": 2.232}
{"radical": "[CH2]C(=O)Oc1cc(N(C)C)on1", "anion": "[CH2-]C(=O)Oc1cc(N(C)C)on1", "electron_affinity_ev": 2.318}
{"radical": "CC(=O)Oc1cc(C[O])no1", "anion": "CC(=O)Oc1cc(C[O-])no1", "electron_affinity_ev": 2.457}
{"radical": "[CH2]C(=O)Oc1cc(CN)on1", "anion": "[CH2-]C(=O)Oc1cc(CN)on1", "electron_affinity_ev": 2.471}
{"radical": "[CH2]C(=O)Oc1cc(S)on1", "anion": "[CH2-]C(=O)Oc1cc(S)on1", "electron_affinity_ev": 2.547}
{"radical": "[CH2]C(=O)Oc1cc(N(C)C)no1", "anion": "[CH2-]C(=O)Oc1cc(N(C)C)no1", "electron_affinity_ev": 2.555}
{"radical": "[CH2]C(=O)Oc1cc(N)no1", "anion": "[CH2-]C(=O)Oc1cc(N)no1", "electron_affinity_ev": 2.572}
{"radical": "[CH2]S(=O)(=O)c1cc(OC(C)=O)on1", "anion": "[CH2-]S(=O)(=O)c1cc(OC(C)=O)on1", "electron_affinity_ev": 2.739}
{"radical": "[CH2]C(=O)Oc1cc(CO)no1", "anion": "[CH2-]C(=O)Oc1cc(CO)no1", "electron_affinity_ev": 2.773}
{"radical": "[CH2]C(=O)Oc1cc(S(C)(=O)=O)on1", "anion": "[CH2-]C(=O)Oc1cc(S(C)(=O)=O)on1", "electron_affinity_ev": 2.813}
{"radical": "[CH2]S(=O)(=O)c1cc(OC(C)=O)no1", "anion": "[CH2-]S(=O)(=O)c1cc(OC(C)=O)no1", "electron_affinity_ev": 2.964}
{"radical": "[CH2]C(=O)Oc1cc(S(C)(=O)=O)no1", "anion": "[CH2-]C(=O)Oc1cc(S(C)(=O)=O)no1", "electron_affinity_ev": 2.983}
{"radical": "CC(=O)Oc1cc([S])on1", "anion": "CC(=O)Oc1cc([S-])on1", "electron_affinity_ev": 3.105}